Isomers (computed, isolated molecules, 298.15 K)

C8H8FNS (±0.9 kJ/mol)

isomer: ΔH relative to the lowest isomer listed (kJ/mol)
Fc1ccc([C@H]2C[N@]2S)cc1: 0
Fc1ccc([C@H]2C[N@@]2S)cc1: 8

C7H7FOS (±0.8 kJ/mol)

O/C(=C\F)Cc1cccs1: 0
O/C(=C/F)Cc1cccs1: 11

C7H6FNO (±1.9 kJ/mol)

O=C(F)Cc1ccncc1: 0
N#C[C@H](CF)c1ccco1: 132
N#C[C@H](F)Cc1ccco1: 134
F[C@H]1O[C@@H]1c1ccncc1: 145
O/N=C/c1ccc(F)cc1: 173
F/N=C/C=C/c1ccco1: 315

C5H10O2 (±1.4 kJ/mol)

CC(C)(C)C(=O)O: 0
COC/C=C(/C)O: 169
OC/C=C\CCO: 174
CC/C(O)=C/OC: 176
C=CCOCCO: 211
COC[C@H]1C[C@H]1O: 239
CC/C=C/COO: 401
C=C(C)COOC: 425

C7H13N7O2 (±1.1 kJ/mol)

C[C@H](NN)O[C@@H](N)C(=O)Nc1cnncn1: 0
C[C@H](NN)O[C@H](N)C(=O)Nc1cnncn1: 2

C7H10O4S (±0.9 kJ/mol)

CS(=O)(=O)[C@H]1C[C@@H]1/C=C/C(=O)O: 0
CS(=O)(=O)[C@H]1C[C@@H]1/C=C\C(=O)O: 2
CS(=O)(=O)[C@H]1C[C@H]1/C=C/C(=O)O: 7
CS(=O)(=O)[C@H]1C[C@H]1/C=C\C(=O)O: 7